A distorted molecule, calculated forces (eV/Å, ±0.009) and positions (Å). Atoms in the order of the SMILES, hydrogens last

## CC(=O)NCN(C)/C=C\c1ccccc1

Energy above the relaxed shape: 8.650 eV

Forces:
C1 8.830 1.850 2.423
C2 -11.056 -6.930 -2.937
O3 4.777 5.322 -1.346
N4 2.471 3.740 -2.541
C5 0.865 -4.054 6.102
N6 0.274 -4.267 -2.041
C7 -8.303 5.102 -5.470
C8 3.156 13.335 -0.992
C9 -7.155 -1.729 2.394
C10 -3.646 -1.452 -0.933
C11 4.601 4.295 1.319
C12 1.864 1.686 2.769
C13 -4.907 -3.418 -2.105
C14 2.543 -4.264 -1.131
C15 -5.682 6.839 -1.069
H16 -2.202 1.721 1.073
H17 -1.309 -2.094 0.424
H18 -0.138 -0.114 0.186
H19 -1.649 -1.612 0.919
H20 -0.274 0.407 -1.130
H21 -0.018 1.645 -1.372
H22 1.810 -2.447 6.453
H23 1.443 -0.492 -1.418
H24 2.270 -0.689 1.395
H25 1.821 -6.076 -0.907
H26 5.089 -2.068 -1.152
H27 -2.583 -2.667 -1.774
H28 1.299 -1.610 0.022
H29 -0.128 2.774 -0.123
H30 0.086 0.096 0.806
H31 5.850 -2.830 2.157

Positions:
C1 0.645 -0.385 3.247
C2 -0.240 -0.848 2.369
O3 -1.136 -1.988 2.668
N4 -0.561 -0.157 1.283
C5 -1.536 -0.465 0.146
N6 -1.048 -1.599 -0.511
C7 -1.504 -2.988 -0.214
C8 0.117 -1.861 -1.128
C9 1.089 -0.747 -1.538
C10 0.967 0.719 -1.367
C11 -0.322 1.342 -1.861
C12 -0.374 2.736 -1.976
C13 0.795 3.576 -1.268
C14 1.741 2.974 -0.587
C15 1.927 1.434 -0.765
H16 1.636 -1.113 2.996
H17 1.108 0.688 3.036
H18 0.402 -0.521 4.285
H19 0.171 0.591 0.976
H20 -2.303 -0.892 0.843
H21 -1.872 0.395 -0.311
H22 -1.311 -3.390 0.621
H23 -1.559 -3.667 -1.016
H24 -2.717 -2.805 -0.340
H25 0.397 -2.761 -1.262
H26 2.006 -1.023 -1.681
H27 -0.948 0.865 -2.469
H28 -1.245 3.413 -2.287
H29 0.633 4.579 -1.256
H30 2.616 3.534 -0.313
H31 2.764 1.091 -0.477